**Electron affinities of radicals, computed (gas phase, 298.15 K, machine-learned potential, ±1.8 kJ/mol)**

radical: anion; electron affinity (kJ/mol)
- C=CCC1C[CH]C(=O)N1: C=CCC1C[CH-]C(=O)N1; 142.9
- CC=C([O])CCOC: CC=C([O-])CCOC; 165.0
- NC1[CH]C(=O)N1: NC1[CH-]C(=O)N1; 180.3
- CS(=O)(=O)[C]1C=N1: CS(=O)(=O)[C-]1C=N1; 209.7
- [CH2]S(=O)(=O)C1C=N1: [CH2-]S(=O)(=O)C1C=N1; 230.5
- C[CH]C(=O)C(=O)O: C[CH-]C(=O)C(=O)O; 260.1
- C=CCC1CCC(=O)[N]1: C=CCC1CCC(=O)[N-]1; 266.1
- NC1CC(=O)[N]1: NC1CC(=O)[N-]1; 278.2
- [C]#CCC(C)Br: [C-]#CCC(C)Br; 315.0
- NCC=CC([O])=O: NCC=CC(=O)[O-]; 340.6